## Geometry and vibrations, calculated (gas phase, Å, at the energy minimum)

### C=C[C@@H](OC(=O)CNC(C)=O)C(C)C, C10H17NO3

31
C=C[C@@H](OC(=O)CNC(C)=O)C(C)C C10H17NO3
C 3.413 -2.728 -0.606
O 0.652 -0.535 1.332
H -0.478 1.984 -1.839
H -3.980 -0.007 1.367
C -4.001 0.132 0.294
H 0.677 -2.412 -1.128
H 0.001 1.934 0.641
H -1.820 2.426 2.241
C -1.556 0.567 0.261
H -2.925 0.530 -1.463
H -4.957 0.046 -0.201
H -2.013 2.791 -1.493
O -0.644 -0.276 -0.495
H 5.420 -2.460 0.026
H -1.586 0.195 1.284
C 0.412 -0.745 0.168
C 1.275 -1.589 -0.734
H -1.411 3.858 1.294
C -1.000 2.620 -1.125
H 4.359 -3.015 1.331
O 3.374 -2.986 -1.797
H 2.450 -1.815 0.985
H -0.494 3.584 -1.098
N 2.408 -2.060 0.011
C 4.580 -3.108 0.270
C -1.829 2.853 1.238
H 1.587 -0.994 -1.594
C -2.890 0.402 -0.389
H -2.866 2.937 0.912
H 4.867 -4.130 0.043
C -1.023 2.001 0.266

Harmonic vibrations (cm^-1): 18, 34, 52, 54, 66, 76, 81, 95, 165, 172, 224, 230, 252, 268, 273, 295, 358, 365, 397, 454, 466, 508, 580, 607, 629, 644, 696, 719, 839, 921, 933, 944, 955, 977, 996, 1002, 1007, 1016, 1024, 1027, 1062, 1082, 1165, 1182, 1207, 1233, 1242, 1246, 1282, 1312, 1325, 1341, 1378, 1384, 1399, 1409, 1423, 1426, 1473, 1480, 1492, 1497, 1501, 1502, 1512, 1520, 1554, 1697, 1743, 1785, 3035, 3038, 3049, 3056, 3058, 3089, 3090, 3110, 3113, 3117, 3120, 3138, 3146, 3157, 3174, 3240, 3634
Zero-point energy: 692 kJ/mol
Entropy at 298.15 K (vibrations below 60 cm^-1 counted as 60): 554.3 J/(mol K)
Rotational constants (GHz): 1.494, 0.262, 0.254

### COC(=O)c1cnccc1SCONc1c(C)coc1Cl, C13H13ClN2O4S

34
COC(=O)c1cnccc1SCONc1c(C)coc1Cl C13H13ClN2O4S
H 5.618 -1.550 -0.715
C 4.623 -1.282 -0.411
C -3.788 0.845 -2.053
Cl 1.883 -2.346 1.952
O -0.834 0.254 1.967
O 4.067 -2.079 0.555
C 4.007 0.806 -1.765
H -4.039 1.928 0.989
N -4.239 1.567 -1.023
H -1.728 1.366 4.140
N 1.491 0.382 0.036
H -2.491 -0.688 -2.806
C -2.781 -0.102 -1.946
H 1.132 -1.608 -1.669
C 2.830 -1.581 0.776
H -3.282 0.654 4.661
H 0.791 0.102 0.724
H 3.347 0.701 -2.625
C 2.594 -0.481 0.013
C 0.342 -0.853 -1.640
C -2.010 0.377 1.729
C -2.165 -0.312 -0.715
H 5.037 0.806 -2.113
C -2.621 0.442 0.370
H -4.269 1.022 -3.006
H -0.060 -0.691 -2.637
H 3.789 1.771 -1.310
C -3.666 1.347 0.157
C -2.419 0.536 4.018
O 0.822 0.404 -1.236
O -2.939 0.517 2.682
S -0.923 -1.565 -0.552
C 3.782 -0.288 -0.778
H -1.901 -0.395 4.231

Harmonic vibrations (cm^-1): 15, 24, 36, 48, 62, 72, 98, 111, 128, 129, 137, 164, 164, 193, 215, 228, 265, 296, 308, 326, 353, 362, 396, 417, 448, 464, 503, 512, 540, 566, 605, 668, 694, 709, 713, 737, 742, 763, 774, 796, 836, 847, 853, 932, 960, 968, 998, 1006, 1014, 1023, 1069, 1072, 1078, 1110, 1128, 1159, 1185, 1189, 1214, 1223, 1244, 1246, 1276, 1300, 1309, 1328, 1330, 1418, 1430, 1431, 1454, 1478, 1484, 1495, 1497, 1507, 1510, 1517, 1593, 1599, 1616, 1671, 1777, 3037, 3047, 3069, 3115, 3129, 3133, 3153, 3179, 3186, 3196, 3202, 3283, 3429
Zero-point energy: 660 kJ/mol
Entropy at 298.15 K (vibrations below 60 cm^-1 counted as 60): 626.4 J/(mol K)
Rotational constants (GHz): 0.434, 0.173, 0.143

### O=S(=O)(N[C@@H]1CCCN1)c1ncon1, C6H10N4O3S

24
O=S(=O)(N[C@@H]1CCCN1)c1ncon1 C6H10N4O3S
H -1.121 -2.338 -3.131
H 0.260 -0.331 -3.274
C 0.415 1.447 2.130
C 0.564 -1.077 -2.529
C -1.456 -1.166 -1.306
O -0.363 -0.688 3.315
N 1.315 1.609 1.203
H 0.618 -1.340 0.995
C 1.303 3.218 2.675
H -2.105 -1.732 -0.645
H -0.223 -2.902 -1.716
O 1.927 2.814 1.565
S -0.681 0.042 2.140
H 1.379 0.341 -1.207
H 1.454 -1.585 -2.895
N 0.817 -0.496 -1.213
C -0.440 -0.335 -0.509
C -0.594 -2.019 -2.236
N -0.248 -0.833 0.871
H -0.771 0.702 -0.431
N 0.362 2.435 3.083
O -1.972 0.583 1.894
H -2.076 -0.489 -1.895
H 1.638 4.141 3.115

Harmonic vibrations (cm^-1): 21, 42, 64, 76, 126, 140, 188, 264, 304, 309, 348, 371, 428, 492, 524, 567, 580, 624, 630, 650, 744, 810, 855, 906, 910, 914, 936, 957, 966, 976, 979, 995, 1034, 1092, 1129, 1136, 1152, 1203, 1214, 1226, 1255, 1283, 1288, 1330, 1333, 1335, 1356, 1393, 1426, 1454, 1461, 1474, 1491, 1503, 1535, 1570, 2987, 3054, 3066, 3070, 3100, 3129, 3142, 3278, 3568, 3585
Zero-point energy: 487 kJ/mol
Entropy at 298.15 K (vibrations below 60 cm^-1 counted as 60): 471.2 J/(mol K)
Rotational constants (GHz): 1.114, 0.436, 0.347

### C=C(C)c1cccc(/C=C/[N+](=O)[O-])c1, C11H11NO2

25
C=C(C)c1cccc(/C=C/[N+](=O)[O-])c1 C11H11NO2
H -0.257 -3.194 -3.428
C 0.545 0.435 -1.890
H 0.691 0.326 -2.954
H -0.410 -0.005 2.809
H -0.109 -1.510 -3.916
H 1.184 2.662 0.582
O -0.429 0.881 4.989
C 0.097 -2.217 -3.111
C 0.991 1.594 -1.258
C -1.609 -2.504 -1.343
O 0.320 2.917 5.091
N 0.034 1.892 4.481
H 1.478 2.365 -1.839
H -1.947 -3.405 -1.835
C -0.091 -0.575 -1.166
C 0.201 0.758 0.857
C -0.238 -0.398 0.213
C -0.583 -1.801 -1.837
H -0.686 -1.184 0.806
H 0.679 2.871 2.734
H -2.145 -2.194 -0.458
H 1.179 -2.259 -2.984
C 0.821 1.763 0.104
C 0.003 0.857 2.301
C 0.278 1.924 3.051

Harmonic vibrations (cm^-1): 23, 40, 80, 89, 119, 145, 198, 217, 248, 281, 312, 384, 392, 463, 500, 530, 548, 592, 616, 682, 719, 727, 740, 783, 813, 859, 904, 919, 923, 927, 967, 993, 996, 1001, 1015, 1027, 1068, 1119, 1147, 1197, 1219, 1276, 1307, 1326, 1343, 1354, 1385, 1414, 1445, 1464, 1491, 1505, 1528, 1582, 1626, 1647, 1684, 1695, 3036, 3099, 3134, 3154, 3184, 3187, 3187, 3200, 3211, 3242, 3260
Zero-point energy: 517 kJ/mol
Entropy at 298.15 K (vibrations below 60 cm^-1 counted as 60): 476.1 J/(mol K)
Rotational constants (GHz): 1.746, 0.282, 0.245

### C=C(C)c1cccc(/C=C\[N+](=O)[O-])c1, C11H11NO2

25
C=C(C)c1cccc(/C=C\[N+](=O)[O-])c1 C11H11NO2
H -0.503 -3.021 -2.278
O 2.512 -0.955 1.134
C -2.534 -1.485 -1.879
C -2.164 0.283 0.463
H 0.995 -0.145 -0.654
H 0.312 -2.588 -0.765
H -2.766 1.706 1.944
H -2.688 -2.279 -2.596
H -3.160 -0.121 0.348
N 3.275 -0.083 0.747
O 4.328 -0.282 0.152
C 1.742 1.843 1.079
C -1.942 1.305 1.372
H 0.580 -1.636 -2.215
C 0.412 1.268 0.847
C 0.172 0.252 -0.080
C -1.340 -1.314 -1.297
H 3.867 1.889 1.139
C -0.175 -2.191 -1.656
C 2.966 1.312 1.019
H -0.488 2.614 2.259
C -1.111 -0.245 -0.297
H -3.372 -0.836 -1.673
H 1.744 2.896 1.335
C -0.661 1.812 1.553

Harmonic vibrations (cm^-1): 22, 30, 44, 84, 143, 160, 199, 221, 271, 319, 360, 396, 423, 459, 480, 530, 559, 562, 629, 668, 704, 718, 743, 794, 811, 831, 890, 914, 919, 930, 953, 974, 991, 997, 1017, 1026, 1068, 1116, 1141, 1192, 1204, 1252, 1306, 1348, 1358, 1382, 1413, 1419, 1439, 1468, 1492, 1506, 1524, 1585, 1624, 1650, 1683, 1692, 3036, 3099, 3134, 3154, 3157, 3179, 3194, 3208, 3218, 3242, 3250
Zero-point energy: 517 kJ/mol
Entropy at 298.15 K (vibrations below 60 cm^-1 counted as 60): 472.3 J/(mol K)
Rotational constants (GHz): 1.037, 0.493, 0.352

### O=[N+]([O-])[C@@H]1SCSC[C@H]1CO, C5H9NO3S2

20
O=[N+]([O-])[C@@H]1SCSC[C@H]1CO C5H9NO3S2
C 0.473 0.983 0.297
C -0.580 -0.099 0.569
C -1.178 -0.718 -0.691
H 0.571 0.448 -2.708
H 0.879 1.314 1.249
N -0.254 2.197 -0.246
C -0.004 -1.148 1.505
O 0.323 -0.492 2.720
H 1.915 -0.714 -2.694
S -0.001 -1.655 -1.694
O -0.672 2.987 0.583
C 1.095 -0.295 -2.113
H 0.843 -1.088 3.261
H -0.761 -1.921 1.668
H -1.643 0.046 -1.314
H -1.387 0.404 1.112
H 0.875 -1.611 1.056
O -0.425 2.282 -1.453
H -1.951 -1.432 -0.409
S 1.881 0.511 -0.699

Harmonic vibrations (cm^-1): 27, 76, 113, 134, 180, 193, 243, 261, 268, 303, 337, 378, 430, 492, 610, 682, 689, 717, 756, 770, 800, 821, 902, 923, 933, 1015, 1062, 1084, 1148, 1152, 1208, 1211, 1241, 1264, 1290, 1304, 1318, 1356, 1377, 1398, 1437, 1454, 1471, 1524, 1608, 3018, 3033, 3061, 3083, 3091, 3115, 3138, 3151, 3864
Zero-point energy: 398 kJ/mol
Entropy at 298.15 K (vibrations below 60 cm^-1 counted as 60): 440.3 J/(mol K)
Rotational constants (GHz): 0.956, 0.831, 0.624